Calculated conformers (isolated molecules, atoms numbered as in the SMILES, hydrogens last, ±0.1 kcal/mol)

**COC(=O)[C@H]1CC[C@@H]2CCCN[C@@H]2C1**

conformer: shape, relative energy (kcal/mol)
1: C1-O2-C3-O4 -1°; O2-C3-C5-C6 158°; C3 on C5 equatorial; C9 on C8 equatorial; N12 on C13 axial; C7 on C8 axial; C14 on C13 equatorial, 0.00
2: C1-O2-C3-O4 0°; O2-C3-C5-C6 -69°; C3 on C5 equatorial; C9 on C8 equatorial; N12 on C13 axial; C7 on C8 axial; C14 on C13 equatorial, 0.67
3: C1-O2-C3-O4 1°; O2-C3-C5-C6 73°, 4.90
4: C1-O2-C3-O4 1°; O2-C3-C5-C6 69°, 5.43

**CCc1cnc(SC)cn1**

1: C1-C2-C3-C4 -111°; N5-C6-S7-C8 0°, 0.00
2: C1-C2-C3-C4 -108°; N5-C6-S7-C8 179°, 1.98

**CS/C=C/CS(C)(=O)=O**

1: C1-S2-C3-C4 153°; C3-C4-C5-S6 -114°; C4-C5-S6-C7 62°, 0.00
2: C1-S2-C3-C4 -157°; C3-C4-C5-S6 -81°; C4-C5-S6-C7 -55°, 0.74
3: C1-S2-C3-C4 157°; C3-C4-C5-S6 -79°; C4-C5-S6-C7 -54°, 0.75
4: C1-S2-C3-C4 171°; C3-C4-C5-S6 -73°; C4-C5-S6-C7 -55°, 0.77
5: C1-S2-C3-C4 149°; C3-C4-C5-S6 101°; C4-C5-S6-C7 175°, 1.43

**C=C(CCl)[C@H]1CO1**

1: C1-C2-C3-Cl4 -99°; C1-C2-C5-C6 157°, 0.00
2: C1-C2-C3-Cl4 -114°; C1-C2-C5-C6 -72°, 0.68
3: C1-C2-C3-Cl4 115°; C1-C2-C5-C6 44°, 1.62